Bonds broken and formed, computed (gas phase, 298.15 K, bond dissociation enthalpies in kJ/mol, ±1.9 kJ/mol)

CN(CN)C(=O)CS + C (methane) -> CSCC(=O)N(C)CN + [H][H] (hydrogen): ΔH 50.3 kJ/mol
  broken: S-H in CN(CN)C(=O)CS 364.3, C-H in C (methane) 438.0
  formed: S-C in CSCC(=O)N(C)CN 316.6, H-H in [H][H] (hydrogen) 435.4

CSC1CCCC1 (methylthiocyclopentane) + [H][H] (hydrogen) -> CS (methanethiol) + C1CCCC1 (cyclopentane): ΔH -34.8 kJ/mol
  broken: S-C in CSC1CCCC1 (methylthiocyclopentane) 292.1, H-H in [H][H] (hydrogen) 435.4
  formed: S-H in CS (methanethiol) 360.3, C-H in C1CCCC1 (cyclopentane) 402.0